# Calculated heats of reaction (isolated molecules, 298.15 K, ±0.9 kcal/mol)

| reaction | reaction enthalpy (kcal/mol) | ΔG (kcal/mol) |
| --- | --- | --- |
| FC(F)(F)c1ccc(C2CC=CCC2)cc1 + O[N+](=O)[O-] = O=[N+]([O-])c1cc(C2CC=CCC2)ccc1C(F)(F)F + O | -22.7 | -20.9 |
| FC(F)(F)c1ccc(C2CC=CCC2)cc1 + O = OC1CCC(c2ccc(C(F)(F)F)cc2)CC1 | -10.4 | 1.3 |
| FC(F)(F)c1ccc(C2CC=CCC2)cc1 + O[N+](=O)[O-] = O=[N+]([O-])c1cc(C(F)(F)F)ccc1C1CC=CCC1 + O | -25.9 | -24.1 |
| FC(F)(F)c1ccc(C2CC=CCC2)cc1 + [H][H] = FC(F)(F)c1ccc(C2CCCCC2)cc1 | -28.3 | -19.2 |
| FC(F)(F)c1ccc(C2CC=CCC2)cc1 + BrBr = FC(F)(F)c1ccc(C2CCC(Br)C(Br)C2)cc1 | -31.2 | -18.6 |
| FC(F)(F)c1ccc(C2CC=CCC2)cc1 + ClCl = FC(F)(F)c1ccc(C2CC=CCC2)cc1Cl + Cl | -26.4 | -25.6 |
| FC(F)(F)c1ccc(C2CC=CCC2)cc1 + Br = FC(F)(F)c1ccc(C2CCCC(Br)C2)cc1 | -17.9 | -6.4 |
| FC(F)(F)c1ccc(C2CC=CCC2)cc1 + ClCl = FC(F)(F)c1ccc(C2CC=CCC2Cl)cc1 + Cl | -31.1 | -30.2 |